# Vibrations, computed (gas phase, harmonic)

## OCC[C@@H]1CCCC[C@@H]2CC[C@H]12, C11H20O

Harmonic vibrations (cm^-1): 54, 74, 132, 137, 178, 224, 232, 264, 292, 297, 341, 357, 366, 484, 520, 531, 587, 658, 733, 755, 806, 843, 863, 886, 910, 926, 946, 954, 975, 998, 1026, 1039, 1060, 1071, 1076, 1093, 1116, 1130, 1152, 1179, 1187, 1216, 1222, 1233, 1244, 1253, 1260, 1266, 1280, 1296, 1308, 1314, 1332, 1344, 1367, 1383, 1383, 1394, 1395, 1408, 1416, 1454, 1476, 1484, 1490, 1493, 1502, 1509, 1516, 1534, 3010, 3019, 3021, 3022, 3024, 3029, 3034, 3036, 3045, 3049, 3052, 3055, 3060, 3065, 3071, 3076, 3080, 3102, 3119, 3858
Zero-point energy: 185.9 kcal/mol
Entropy at 298.15 K (vibrations below 60 cm^-1 counted as 60): 445.5 J/(mol K)
Rotational constants (GHz): 1.263, 0.704, 0.549

## OCC[C@@H]1CCCC[C@H]2CC[C@@H]12, C11H20O

Harmonic vibrations (cm^-1): 42, 62, 99, 129, 167, 225, 239, 261, 295, 302, 330, 346, 408, 442, 487, 507, 540, 682, 758, 773, 812, 848, 856, 882, 892, 931, 947, 962, 971, 987, 1026, 1037, 1061, 1078, 1083, 1097, 1108, 1128, 1158, 1173, 1189, 1219, 1224, 1234, 1248, 1264, 1266, 1271, 1282, 1294, 1297, 1313, 1323, 1346, 1359, 1381, 1392, 1396, 1402, 1404, 1414, 1454, 1476, 1482, 1487, 1489, 1494, 1500, 1504, 1530, 3005, 3008, 3010, 3011, 3015, 3017, 3020, 3038, 3041, 3045, 3053, 3057, 3058, 3060, 3061, 3067, 3073, 3105, 3122, 3862
Zero-point energy: 185.5 kcal/mol
Entropy at 298.15 K (vibrations below 60 cm^-1 counted as 60): 451.2 J/(mol K)
Rotational constants (GHz): 1.237, 0.693, 0.519

## C=CCC[C@@H](C=C)[S@](C)=O, C8H14OS

Harmonic vibrations (cm^-1): 36, 51, 78, 100, 147, 190, 201, 227, 242, 292, 312, 358, 363, 414, 449, 562, 570, 631, 701, 794, 836, 873, 944, 947, 951, 959, 963, 995, 1023, 1032, 1034, 1066, 1098, 1123, 1159, 1215, 1236, 1259, 1322, 1329, 1331, 1339, 1381, 1398, 1456, 1461, 1464, 1471, 1483, 1510, 1685, 1691, 3022, 3041, 3045, 3055, 3064, 3098, 3139, 3140, 3148, 3148, 3152, 3163, 3232, 3238
Zero-point energy: 127.9 kcal/mol
Entropy at 298.15 K (vibrations below 60 cm^-1 counted as 60): 456.4 J/(mol K)
Rotational constants (GHz): 1.369, 0.867, 0.656